Conformers (calculated, isolated molecules, atoms numbered as in the SMILES, hydrogens last, ±0.4 kJ/mol):

NC[C@H]1C[C@H](Cl)C(=O)O1:

| conformer | shape | relative energy (kJ/mol) |
| --- | --- | --- |
| 1 | H10-N1-C2-C3 172°; N1-C2-C3-C4 -57° | 0.00 |
| 2 | H10-N1-C2-C3 -80°; N1-C2-C3-C4 -57° | 2.29 |
| 3 | H10-N1-C2-C3 64°; N1-C2-C3-C4 178° | 3.89 |
| 4 | H10-N1-C2-C3 -62°; N1-C2-C3-C4 -177° | 4.53 |
| 5 | H10-N1-C2-C3 -55°; N1-C2-C3-C4 -60° | 6.11 |

CC(C)CNC(=O)OCCO:

| conformer | shape | relative energy (kJ/mol) |
| --- | --- | --- |
| 1 | C1-C2-C4-N5 -62°; C2-C4-N5-C6 -102°; C4-N5-C6-O7 2°; N5-C6-O8-C9 -174°; C6-O8-C9-C10 -74°; hydrogen bond O11-H···O7 1.88 Å | 0.00 |
| 2 | C1-C2-C4-N5 60°; C2-C4-N5-C6 80°; C4-N5-C6-O7 -176°; N5-C6-O8-C9 173°; C6-O8-C9-C10 78°; hydrogen bond O11-H···O7 1.86 Å | 3.76 |
| 3 | C1-C2-C4-N5 175°; C2-C4-N5-C6 -81°; C4-N5-C6-O7 -6°; N5-C6-O8-C9 179°; C6-O8-C9-C10 85° | 4.26 |
| 4 | C1-C2-C4-N5 62°; C2-C4-N5-C6 80°; C4-N5-C6-O7 8°; N5-C6-O8-C9 -178°; C6-O8-C9-C10 -179° | 4.26 |
| 5 | C1-C2-C4-N5 63°; C2-C4-N5-C6 -180°; C4-N5-C6-O7 -6°; N5-C6-O8-C9 173°; C6-O8-C9-C10 79°; hydrogen bond O11-H···O7 1.87 Å | 4.41 |

Cc1nnnc(C(F)(F)F)c1[C@](C)(CC=O)C[C@](C)(CNO)NO:

| conformer | shape | relative energy (kJ/mol) |
| --- | --- | --- |
| 1 | N5-C6-C7-F8 -124°; C6-C11-C12-C13 178°; C11-C12-C14-C15 53°; C12-C14-C15-O16 1°; C11-C12-C17-C18 -53° | 0.00 |
| 2 | N5-C6-C7-F8 28°; C6-C11-C12-C13 124°; C11-C12-C14-C15 -170°; C12-C14-C15-O16 -7°; C11-C12-C17-C18 55°; hydrogen bond O24-H···N3 2.19 Å | 1.39 |
| 3 | N5-C6-C7-F8 39°; C6-C11-C12-C13 -37°; C11-C12-C14-C15 165°; C12-C14-C15-O16 -127°; C11-C12-C17-C18 54°; hydrogen bond N21-H···O24 2.20 Å; hydrogen bond N23-H···O22 2.26 Å | 6.64 |
| 4 | N5-C6-C7-F8 -32°; C6-C11-C12-C13 -96°; C11-C12-C14-C15 -56°; C12-C14-C15-O16 -154°; C11-C12-C17-C18 167°; hydrogen bond O24-H···O22 2.20 Å | 9.09 |
| 5 | N5-C6-C7-F8 -149°; C6-C11-C12-C13 28°; C11-C12-C14-C15 -57°; C12-C14-C15-O16 -107°; C11-C12-C17-C18 -68° | 15.82 |

COC[C@H]1C=CCC[C@H]1c1cccs1:

| conformer | shape | relative energy (kJ/mol) |
| --- | --- | --- |
| 1 | C1-O2-C3-C4 174°; O2-C3-C4-C5 176°; C8-C9-C10-C11 -115° | 0.00 |
| 2 | C1-O2-C3-C4 -174°; O2-C3-C4-C5 -66°; C8-C9-C10-C11 29° | 1.90 |
| 3 | C1-O2-C3-C4 -175°; O2-C3-C4-C5 68°; C8-C9-C10-C11 -112° | 2.85 |
| 4 | C1-O2-C3-C4 -178°; O2-C3-C4-C5 67°; C8-C9-C10-C11 77° | 3.45 |
| 5 | C1-O2-C3-C4 -179°; O2-C3-C4-C5 57°; C8-C9-C10-C11 -158° | 4.92 |

COC[C@H]1C=CCC[C@@H]1c1cccs1:

| conformer | shape | relative energy (kJ/mol) |
| --- | --- | --- |
| 1 | C1-O2-C3-C4 -179°; O2-C3-C4-C5 62°; C8-C9-C10-C11 115° | 0.00 |
| 2 | C1-O2-C3-C4 -175°; O2-C3-C4-C5 -67°; C8-C9-C10-C11 -50° | 0.66 |
| 3 | C1-O2-C3-C4 179°; O2-C3-C4-C5 172°; C8-C9-C10-C11 -104° | 3.14 |
| 4 | C1-O2-C3-C4 -66°; O2-C3-C4-C5 -180°; C8-C9-C10-C11 -97° | 5.88 |
| 5 | C1-O2-C3-C4 82°; O2-C3-C4-C5 64°; C8-C9-C10-C11 -65° | 5.90 |

C[C@H](O)[C@H](O)Cc1ccc(C(F)(F)F)cc1:

| conformer | shape | relative energy (kJ/mol) |
| --- | --- | --- |
| 1 | C1-C2-O3-H21 -176°; C1-C2-C4-O5 179°; C2-C4-O5-H23 -175°; C2-C4-C6-C7 175°; C4-C6-C7-C8 -95° | 0.00 |
| 2 | C1-C2-O3-H21 50°; C1-C2-C4-O5 61°; C2-C4-O5-H23 50°; C2-C4-C6-C7 -60°; C4-C6-C7-C8 112°; hydrogen bond O5-H···O3 2.23 Å | 4.40 |
| 3 | C1-C2-O3-H21 46°; C1-C2-C4-O5 63°; C2-C4-O5-H23 51°; C2-C4-C6-C7 -167°; C4-C6-C7-C8 -75° | 4.85 |
| 4 | C1-C2-O3-H21 -56°; C1-C2-C4-O5 177°; C2-C4-O5-H23 -33°; C2-C4-C6-C7 61°; C4-C6-C7-C8 71°; hydrogen bond O5-H···O3 2.13 Å | 6.13 |
| 5 | C1-C2-O3-H21 167°; C1-C2-C4-O5 63°; C2-C4-O5-H23 44°; C2-C4-C6-C7 -167°; C4-C6-C7-C8 106°; hydrogen bond O5-H···O3 2.24 Å | 6.37 |